**Conformers (computed, isolated molecules, atoms numbered as in the SMILES, hydrogens last, ±0.4 kJ/mol)**

CCc1ccc2nc(C(=O)O)[nH]c2c1:

| conformer | shape | relative energy (kJ/mol) |
| --- | --- | --- |
| 1 | C1-C2-C3-C4 77°; N7-C8-C9-O10 180°; C8-C9-O11-H22 0°; hydrogen bond O11-H···N7 2.15 Å | 0.00 |
| 2 | C1-C2-C3-C4 -6°; N7-C8-C9-O10 180°; C8-C9-O11-H22 0°; hydrogen bond O11-H···N7 2.15 Å | 5.41 |
| 3 | C1-C2-C3-C4 79°; N7-C8-C9-O10 180°; C8-C9-O11-H22 -180° | 11.54 |

CCc1ccc2nc(C(=O)OC)[nH]c2c1:

| conformer | shape | relative energy (kJ/mol) |
| --- | --- | --- |
| 1 | C1-C2-C3-C4 -78°; N7-C8-C9-O10 179°; C8-C9-O11-C12 180° | 0.00 |
| 2 | C1-C2-C3-C4 -88°; N7-C8-C9-O10 179°; C8-C9-O11-C12 -180° | 0.24 |
| 3 | C1-C2-C3-C4 -176°; N7-C8-C9-O10 -179°; C8-C9-O11-C12 -180° | 2.34 |
| 4 | C1-C2-C3-C4 77°; N7-C8-C9-O10 0°; C8-C9-O11-C12 180° | 8.50 |

CCc1ccc2nc(CC)[nH]c2c1:

| conformer | shape | relative energy (kJ/mol) |
| --- | --- | --- |
| 1 | C1-C2-C3-C4 -82°; N7-C8-C9-C10 -8° | 0.00 |
| 2 | C1-C2-C3-C4 -80°; N7-C8-C9-C10 100° | 0.87 |
| 3 | C1-C2-C3-C4 -81°; N7-C8-C9-C10 84° | 1.08 |
| 4 | C1-C2-C3-C4 80°; N7-C8-C9-C10 82° | 1.13 |

CCc1ccc2nc(CO)[nH]c2c1:

| conformer | shape | relative energy (kJ/mol) |
| --- | --- | --- |
| 1 | C1-C2-C3-C4 81°; N7-C8-C9-O10 145°; C8-C9-O10-H23 -71° | 0.00 |
| 2 | C1-C2-C3-C4 84°; N7-C8-C9-O10 -148°; C8-C9-O10-H23 72° | 0.08 |
| 3 | C1-C2-C3-C4 86°; N7-C8-C9-O10 179°; C8-C9-O10-H23 179° | 1.14 |

CCc1ccc2nc(N)[nH]c2c1:

| conformer | shape | relative energy (kJ/mol) |
| --- | --- | --- |
| 1 | C1-C2-C3-C4 88°; N7-C8-N9-H20 10° | 0.00 |
| 2 | C1-C2-C3-C4 171°; N7-C8-N9-H20 136° | 3.23 |

CCc1ccc2nc(OC)[nH]c2c1:

| conformer | shape | relative energy (kJ/mol) |
| --- | --- | --- |
| 1 | C1-C2-C3-C4 88°; N7-C8-O9-C10 0° | 0.00 |
| 2 | C1-C2-C3-C4 -82°; N7-C8-O9-C10 -176° | 27.25 |
| 3 | C1-C2-C3-C4 89°; N7-C8-O9-C10 -179° | 27.30 |